## Bonds broken and formed, calculated (isolated molecules, 298.15 K, bond dissociation enthalpies in kJ/mol, from a machine-learned potential, ±2 kJ/mol)

C=CCC(CO)CO + chlorine, ClCl -> hydrogen chloride, Cl + C=CCC(Cl)(CO)CO: ΔH -134 kJ/mol
  broken: H-C in C=CCC(CO)CO 414, Cl-Cl in chlorine, ClCl 242
  formed: H-Cl in hydrogen chloride, Cl 431, C-Cl in C=CCC(Cl)(CO)CO 359

NN=CC(F)F + bromine, BrBr -> FC(F)Br + NN=CBr: ΔH -18 kJ/mol
  broken: C-C in NN=CC(F)F 403, Br-Br in bromine, BrBr 192
  formed: C-Br in FC(F)Br 293, C-Br in NN=CBr 320

Cc1ccc(CN)[nH]1 + hydrogen fluoride, F -> Cc1ccc(F)[nH]1 + methylamine, CN: ΔH 79 kJ/mol
  broken: C-C in Cc1ccc(CN)[nH]1 437, F-H in hydrogen fluoride, F 570
  formed: C-F in Cc1ccc(F)[nH]1 540, C-H in methylamine, CN 388